Bond dissociation enthalpies (computed, gas phase, 298.15 K, from a machine-learned potential, ±0.5 kcal/mol):

OCC1CC2CCCC12

bond: radicals formed | bond dissociation enthalpy (kcal/mol)
- C-O: [OH] + [CH2]C1CC2CCCC12 | 93.9
- C-C: [CH2]O + [CH]1CC2CCCC12 | 86.7
- O-H: [O]CC1CC2CCCC12 + [H] | 105.6
- C-H: O[CH]C1CC2CCCC12 + [H] | 94.5
- C-H: OC[C]1CC2CCCC12 + [H] | 98.3
- C-H: OCC1[CH]C2CCCC12 + [H] | 99.6
- C-H: OCC1C[C]2CCCC21 + [H] | 102.3
- C-H: OCC1CC2[CH]CCC21 + [H] | 98.0
- C-H: OCC1CC2C[CH]CC12 + [H] | 99.6
- C-H: OCC1CC2CC[CH]C12 + [H] | 98.0
- C-H: OCC1CC2CCC[C]12 + [H] | 102.7

OCC1CC2CCNC2N1

- C-O: [OH] + [CH2]C1CC2CCNC2N1 | 96.8
- C-C: [CH2]O + [CH]1CC2CCNC2N1 | 83.0
- O-H: [O]CC1CC2CCNC2N1 + [H] | 106.9
- C-H: O[CH]C1CC2CCNC2N1 + [H] | 92.9
- C-H: OC[C]1CC2CCNC2N1 + [H] | 92.5
- C-H: OCC1[CH]C2CCNC2N1 + [H] | 97.7
- C-H: OCC1C[C]2CCNC2N1 + [H] | 98.3
- C-H: OCC1CC2[CH]CNC2N1 + [H] | 99.1
- C-H: OCC1CC2C[CH]NC2N1 + [H] | 92.9
- N-H: OCC1CC2CC[N]C2N1 + [H] | 95.2
- C-H: OCC1CC2CCN[C]2N1 + [H] | 94.4
- N-H: OCC1CC2CCNC2[N]1 + [H] | 96.4

OCC1CCCCCC1

- C-O: [OH] + [CH2]C1CCCCCC1 | 94.1
- C-C: [CH2]O + [CH]1CCCCCC1 | 82.5
- O-H: [O]CC1CCCCCC1 + [H] | 104.1
- C-H: O[CH]C1CCCCCC1 + [H] | 95.1
- C-H: OC[C]1CCCCCC1 + [H] | 94.6
- C-H: OCC1[CH]CCCCC1 + [H] | 96.1
- C-H: OCC1C[CH]CCCC1 + [H] | 95.7
- C-H: OCC1CC[CH]CCC1 + [H] | 95.8